# Conformers (calculated, isolated molecules, atoms numbered as in the SMILES, hydrogens last, from a machine-learned potential, ±0.1 kcal/mol)

## C[S@@](=O)[C@@H](O)Cc1ccc(C(F)(F)F)cc1

conformer: shape, ΔE (kcal/mol)
1: C1-S2-C4-O5 -69°; S2-C4-O5-H21 -39°; S2-C4-C6-C7 165°; C4-C6-C7-C8 -102°; C9-C10-C11-F12 -30°; hydrogen bond O5-H···O3 2.06 Å, 0.00
2: C1-S2-C4-O5 -69°; S2-C4-O5-H21 -37°; S2-C4-C6-C7 59°; C4-C6-C7-C8 64°; C9-C10-C11-F12 -148°; hydrogen bond O5-H···O3 2.02 Å, 0.26
3: C1-S2-C4-O5 72°; S2-C4-O5-H21 75°; S2-C4-C6-C7 -66°; C4-C6-C7-C8 90°; C9-C10-C11-F12 92°, 0.43
4: C1-S2-C4-O5 -61°; S2-C4-O5-H21 -41°; S2-C4-C6-C7 -65°; C4-C6-C7-C8 -64°; C9-C10-C11-F12 -153°; hydrogen bond O5-H···O3 2.11 Å, 1.28
5: C1-S2-C4-O5 62°; S2-C4-O5-H21 164°; S2-C4-C6-C7 178°; C4-C6-C7-C8 95°; C9-C10-C11-F12 -107°, 2.70

## NCc1cnccc1CC[C@@H]1SCO[C@H]2CSCC[C@H]21

1: H21-N1-C2-C3 -178°; N1-C2-C3-C4 108°; C7-C8-C9-C10 95°; C8-C9-C10-C11 -62°; C9-C10-C11-S12 -62°; C10 on C11 axial; C16 on C15 equatorial; C19 on C20 axial; O14 on C15 axial; C11 on C20 equatorial, 0.00
2: H21-N1-C2-C3 56°; N1-C2-C3-C4 -110°; C7-C8-C9-C10 61°; C8-C9-C10-C11 75°; C9-C10-C11-S12 -73°; C10 on C11 axial; C16 on C15 equatorial; C19 on C20 axial; O14 on C15 axial; C11 on C20 equatorial, 1.10
3: H21-N1-C2-C3 177°; N1-C2-C3-C4 -42°; C7-C8-C9-C10 99°; C8-C9-C10-C11 -61°; C9-C10-C11-S12 -65°; C10 on C11 axial; C16 on C15 equatorial; C19 on C20 axial; O14 on C15 axial; C11 on C20 equatorial, 1.79
4: H21-N1-C2-C3 -64°; N1-C2-C3-C4 -60°; C7-C8-C9-C10 102°; C8-C9-C10-C11 -60°; C9-C10-C11-S12 -64°; C10 on C11 equatorial; C16 on C15 axial; C19 on C20 equatorial; O14 on C15 equatorial; C11 on C20 axial, 1.94
5: H21-N1-C2-C3 70°; N1-C2-C3-C4 2°; C7-C8-C9-C10 -20°; C8-C9-C10-C11 -66°; C9-C10-C11-S12 -69°; C10 on C11 axial; C16 on C15 equatorial; C19 on C20 axial; O14 on C15 axial; C11 on C20 equatorial, 2.61

## CCNc1nc(C(C)=O)nc2cnccc12

1: C1-C2-N3-C4 78°; C2-N3-C4-N5 3°; N5-C6-C7-C8 179°, 0.00
2: C1-C2-N3-C4 179°; C2-N3-C4-N5 -2°; N5-C6-C7-C8 -179°, 0.41
3: C1-C2-N3-C4 78°; C2-N3-C4-N5 5°; N5-C6-C7-C8 2°, 1.85